Relaxed molecules: calculated positions (Å); atoms in the order of the SMILES, hydrogens last

CS(=O)(=O)CC(=O)O/N=C\OC(F)(F)F

Bonds of each atom but hydrogen, with their lengths:
C1: S2 1.762, H16 1.086, H17 1.086, H18 1.087
S2: C1 1.762, O3 1.432, O4 1.430, C5 1.792
O3: S2 1.432
O4: S2 1.430
C5: S2 1.792, C6 1.506, H19 1.087, H20 1.088
C6: C5 1.506, O7 1.192, O8 1.361
O7: C6 1.192
O8: C6 1.361, N9 1.406
N9: O8 1.406, C10 1.267
C10: N9 1.267, O11 1.361, H21 1.079
O11: C10 1.361, C12 1.363
C12: O11 1.363, F13 1.329, F14 1.310, F15 1.328
F13: C12 1.329
F14: C12 1.310
F15: C12 1.328

Angles: C1–S2–O3 109°, C1–S2–O4 109°, C1–S2–C5 104°, O3–S2–O4 121°, O3–S2–C5 107°, O4–S2–C5 106°, S2–C5–C6 111°, C5–C6–O7 125°, C5–C6–O8 109°, O7–C6–O8 126°, C6–O8–N9 112°, O8–N9–C10 110°, N9–C10–O11 124°, C10–O11–C12 115°, O11–C12–F13 111°, O11–C12–F14 108°, O11–C12–F15 112°, F13–C12–F14 109°, F13–C12–F15 107°, F14–C12–F15 109°

atom x y z
C1 -0.420 2.796 2.442
S2 -1.016 1.149 2.247
O3 -1.873 1.107 1.100
O4 -1.471 0.672 3.516
C5 0.451 0.201 1.848
C6 0.979 0.577 0.489
O7 1.566 1.583 0.235
O8 0.657 -0.407 -0.395
N9 1.077 -0.090 -1.699
C10 0.680 -0.983 -2.506
O11 -0.043 -2.073 -2.129
C12 -0.382 -2.925 -3.137
F13 0.696 -3.419 -3.737
F14 -1.074 -3.905 -2.612
F15 -1.111 -2.316 -4.065
H16 0.235 2.833 3.307
H17 0.096 3.099 1.536
H18 -1.306 3.403 2.608
H19 1.200 0.400 2.610
H20 0.123 -0.835 1.893
H21 0.935 -0.868 -3.548

C=C(C)[C@H](O)/C=C/c1ccc(F)cc1

Bonds of each atom but hydrogen, with their lengths:
C1: C2 1.335, H15 1.081, H16 1.081
C2: C1 1.335, C3 1.499, C4 1.513
C3: C2 1.499, H17 1.091, H18 1.088, H19 1.090
C4: C2 1.513, O5 1.423, C6 1.498, H20 1.097
O5: C4 1.423, H21 0.959
C6: C4 1.498, C7 1.335, H22 1.085
C7: C6 1.335, C8 1.467, H23 1.084
C8: C7 1.467, C9 1.400, C14 1.397
C9: C8 1.400, C10 1.387, H24 1.080
C10: C9 1.387, C11 1.385, H25 1.080
C11: C10 1.385, F12 1.344, C13 1.382
F12: C11 1.344
C13: C11 1.382, C14 1.390, H26 1.080
C14: C8 1.397, C13 1.390, H27 1.082

Angles: C1–C2–C3 123°, C1–C2–C4 120°, C3–C2–C4 117°, C2–C4–O5 111°, C2–C4–C6 111°, O5–C4–C6 109°, C4–C6–C7 124°, C6–C7–C8 126°, C7–C8–C9 123°, C7–C8–C14 119°, C9–C8–C14 118°, C8–C9–C10 121°, C9–C10–C11 119°, C10–C11–F12 119°, C10–C11–C13 122°, F12–C11–C13 119°, C11–C13–C14 118°, C8–C14–C13 122°

atom x y z
C1 0.471 -3.576 -2.087
C2 0.865 -2.391 -1.615
C3 2.054 -2.218 -0.719
C4 0.105 -1.137 -1.986
O5 0.940 -0.230 -2.696
C6 -0.427 -0.447 -0.767
C7 -0.104 0.797 -0.407
C8 -0.577 1.501 0.790
C9 -1.608 1.018 1.605
C10 -2.006 1.705 2.742
C11 -1.365 2.890 3.062
F12 -1.749 3.559 4.162
C13 -0.350 3.410 2.282
C14 0.033 2.706 1.146
H15 0.997 -4.487 -1.836
H16 -0.393 -3.659 -2.732
H17 1.745 -1.849 0.260
H18 2.584 -3.159 -0.588
H19 2.740 -1.478 -1.131
H20 -0.744 -1.430 -2.616
H21 1.268 -0.694 -3.469
H22 -1.092 -1.055 -0.163
H23 0.584 1.345 -1.041
H24 -2.118 0.101 1.348
H25 -2.803 1.343 3.374
H26 0.122 4.340 2.561
H27 0.826 3.097 0.522

CP(C)[C@H]1C(=O)NC(=O)[C@H]1C=O

Bonds of each atom but hydrogen, with their lengths:
C1: P2 1.829, H13 1.090, H14 1.089, H15 1.088
P2: C1 1.829, C3 1.838, C4 1.880
C3: P2 1.838, H16 1.090, H17 1.090, H18 1.089
C4: P2 1.880, C5 1.512, C10 1.544, H19 1.088
C5: C4 1.512, O6 1.205, N7 1.388
O6: C5 1.205
N7: C5 1.388, C8 1.382, H20 1.008
C8: N7 1.382, O9 1.203, C10 1.523
O9: C8 1.203
C10: C4 1.544, C8 1.523, C11 1.514, H21 1.091
C11: C10 1.514, O12 1.204, H22 1.102
O12: C11 1.204

Angles: C1–P2–C3 100°, C1–P2–C4 100°, C3–P2–C4 101°, P2–C4–C5 112°, P2–C4–C10 114°, C5–C4–C10 104°, C4–C5–O6 128°, C4–C5–N7 107°, O6–C5–N7 125°, C5–N7–C8 114°, N7–C8–O9 126°, N7–C8–C10 107°, O9–C8–C10 127°, C4–C10–C8 104°, C4–C10–C11 117°, C8–C10–C11 111°, C10–C11–O12 123°

atom x y z
C1 -0.910 1.105 -2.340
P2 -1.005 0.984 -0.517
C3 0.527 1.893 -0.064
C4 -0.458 -0.801 -0.293
C5 0.980 -1.004 -0.715
O6 1.443 -0.970 -1.827
N7 1.725 -1.184 0.442
C8 0.971 -1.270 1.597
O9 1.404 -1.333 2.718
C10 -0.491 -1.288 1.172
C11 -1.353 -0.496 2.132
O12 -2.378 -0.929 2.592
H13 0.052 0.771 -2.728
H14 -1.078 2.146 -2.614
H15 -1.705 0.509 -2.784
H16 0.343 2.952 -0.246
H17 1.392 1.585 -0.652
H18 0.749 1.777 0.996
H19 -1.119 -1.382 -0.932
H20 2.731 -1.239 0.438
H21 -0.830 -2.324 1.219
H22 -0.986 0.507 2.404